# Dissociation curves of NC/C=N/N and benzene, c1ccccc1, C···C (calculated, isolated molecules, molecules kept rigid in the shapes that they have in contact, zero with the same shapes far apart, ±0.1 kcal/mol)

| distance (Å) | interaction energy (kcal/mol) |
| --- | --- |
| 2.87 | -2.0 |
| 3.07 | -4.0 |
| 3.27 | -4.4 |
| 3.47 | -4.2 |
| 3.67 | -3.6 |
| 3.97 | -2.8 |
| 4.27 | -2.0 |
| 4.77 | -1.2 |
| 5.27 | -0.7 |
| 6.27 | -0.2 |
| 7.27 | -0.1 |
| 9.27 | 0.0 |